Conformers (calculated, isolated molecules, atoms numbered as in the SMILES, hydrogens last, from a machine-learned potential, ±0.1 kcal/mol):

COC(=O)c1ncccc1CO

conformer,shape,energy above the lowest (kcal/mol)
1,C1-O2-C3-O4 -2°; O2-C3-C5-N6 -30°; C9-C10-C11-O12 -102°; C10-C11-O12-H21 -72°; hydrogen bond O12-H···O4 1.98 Å,0.00
2,C1-O2-C3-O4 0°; O2-C3-C5-N6 6°; C9-C10-C11-O12 -3°; C10-C11-O12-H21 179°,2.23
3,C1-O2-C3-O4 1°; O2-C3-C5-N6 -130°; C9-C10-C11-O12 92°; C10-C11-O12-H21 64°,3.23

COC(=O)c1ncccc1N(C)C

conformer,shape,energy above the lowest (kcal/mol)
1,C1-O2-C3-O4 -1°; O2-C3-C5-N6 -77°; C9-C10-N11-C12 -103°,0.00
2,C1-O2-C3-O4 4°; O2-C3-C5-N6 46°; C9-C10-N11-C12 -144°,0.11

COC(=O)c1ncccc1OC

conformer,shape,energy above the lowest (kcal/mol)
1,C1-O2-C3-O4 -1°; O2-C3-C5-N6 -56°; C9-C10-O11-C12 -2°,0.00
2,C1-O2-C3-O4 -1°; O2-C3-C5-N6 105°; C9-C10-O11-C12 1°,0.22
3,C1-O2-C3-O4 -2°; O2-C3-C5-N6 -48°; C9-C10-O11-C12 -84°,0.77